Distorted molecules, calculated forces (eV/Å, ±0.009) and positions (Å). Atoms in the order of the SMILES, hydrogens last

**CO[C@@H]1CCC[C@H]1C=[N+]=[N-]**

Energy above the relaxed shape: 0.968 eV

22
forces, positions
C 3.479 -2.600 1.939 -0.608 1.533 1.963
O 0.014 0.359 -2.022 -1.129 0.378 1.391
C 0.701 -2.308 2.134 -0.782 0.320 -0.057
C -0.188 0.146 0.249 -1.652 -0.775 -0.644
C -0.881 0.442 -4.610 -0.769 -2.042 -0.526
C 0.361 -1.348 -1.976 0.592 -1.484 -0.963
C -1.411 0.485 2.697 0.732 -0.191 -0.249
C 1.428 1.381 -0.452 1.625 0.783 -0.850
N -2.495 -2.640 -2.790 2.369 1.568 -0.088
N 2.047 2.093 2.092 3.033 2.225 0.510
H -0.599 0.099 0.460 -0.859 1.561 3.002
H -1.611 2.790 -1.892 -0.706 2.432 1.514
H -0.756 -0.450 0.065 0.531 1.509 1.988
H -0.398 1.865 -0.784 -0.901 1.267 -0.461
H 0.123 -0.428 0.521 -1.908 -0.510 -1.690
H 0.072 -0.061 -0.482 -2.556 -0.830 -0.023
H 0.746 1.112 1.572 -1.157 -2.853 -1.265
H 0.061 -1.038 2.304 -0.763 -2.352 0.451
H -0.339 0.326 -0.032 1.434 -2.174 -0.773
H -0.188 -0.323 1.516 0.604 -1.292 -2.099
H -0.118 0.251 -1.080 1.046 -0.402 0.819
H -0.048 -0.152 0.569 1.668 1.034 -1.915

Bond to hydrogen, length, relaxed length, force on H away from its neighbour:
C1–H11 1.069 1.087 0.590
C1–H12 1.010 1.094 3.482
C1–H13 1.140 1.094 -0.745
C3–H14 1.036 1.097 2.055
C4–H15 1.109 1.091 -0.622
C4–H16 1.098 1.087 -0.329
C5–H17 1.164 1.088 -2.022
C5–H18 1.025 1.092 2.510
C6–H19 1.105 1.088 -0.467
C6–H20 1.152 1.093 -1.551
C7–H21 1.133 1.092 -1.097
C8–H22 1.095 1.078 -0.590

**c1ccc(CCOCOCc2cccs2)cc1**

Energy above the relaxed shape: 7.963 eV

33
forces, positions
C -2.611 -3.423 0.424 2.516 0.125 4.105
C 2.649 2.311 -2.593 2.030 1.393 4.110
C 14.440 1.776 10.889 0.947 1.838 3.139
C -13.829 -9.844 -8.974 0.315 1.021 2.635
C 3.437 2.480 -0.976 -0.976 1.398 1.878
C 0.110 2.371 -0.734 -0.538 1.652 0.431
O 0.477 -0.361 -0.454 -0.108 0.478 -0.230
C -2.578 8.890 5.448 0.389 0.689 -1.632
O -2.144 -1.213 -2.043 -0.628 1.198 -2.356
C 0.478 5.667 -2.419 -1.745 0.153 -2.657
C 0.158 -3.111 -0.857 -1.235 -1.011 -3.245
C 1.466 -0.277 0.343 -1.188 -2.276 -2.684
C -3.069 -6.412 12.558 -0.580 -3.177 -3.662
C 3.977 -0.846 -12.560 -0.345 -2.687 -4.733
S -1.028 5.321 -0.529 -0.701 -1.151 -4.891
C 4.742 -6.411 3.183 0.463 -0.298 2.712
C 1.234 5.198 -0.237 1.533 -0.902 3.478
H -1.300 0.629 -1.317 3.386 -0.222 4.765
H -1.930 -0.334 0.406 2.898 2.113 4.319
H -2.112 10.879 0.369 0.799 2.720 3.233
H -1.992 -2.186 0.593 -1.694 0.683 1.782
H -0.111 -0.455 -0.427 -1.355 2.340 2.313
H 0.489 -0.472 -0.187 -1.404 2.141 -0.071
H -0.856 -1.198 -0.129 0.284 2.464 0.437
H -0.676 -1.809 -0.521 1.109 1.597 -1.514
H 2.871 -6.333 -2.088 0.782 -0.135 -1.879
H -1.498 -0.972 3.601 -2.194 -0.010 -1.782
H 1.930 -1.124 0.663 -2.549 0.769 -3.253
H -0.268 0.873 -1.582 -1.296 -2.605 -1.602
H 0.089 0.793 -0.595 -0.454 -4.232 -3.341
H -0.618 1.296 2.016 0.031 -3.267 -5.682
H -1.466 -0.432 -1.090 -0.123 -1.054 2.301
H -0.462 -1.270 -0.181 1.882 -1.894 3.512

Bond to hydrogen, length, relaxed length, force on H away from its neighbour:
C1–H18 1.146 1.080 -1.936
C2–H19 1.147 1.080 -1.596
C3–H20 0.899 1.083 11.056
C5–H21 1.018 1.091 2.885
C5–H22 1.105 1.092 -0.518
C6–H23 1.114 1.092 -0.503
C6–H24 1.155 1.097 -1.452
C8–H25 1.165 1.091 -1.881
C8–H26 0.946 1.089 7.256
C10–H27 0.997 1.092 3.994
C10–H28 1.175 1.089 -2.246
C12–H29 1.136 1.079 -1.734
C13–H30 1.110 1.079 -0.916
C14–H31 1.174 1.077 -2.468
C16–H32 1.041 1.083 1.569
C17–H33 1.052 1.081 1.038